# Calculated reaction energies (gas phase, 298.15 K, ±0.6 kcal/mol)

reaction: type; heat of reaction (kcal/mol); Gibbs energy of reaction (kcal/mol)
C[Si](C)(C)CC(O)[Si](C)(C)C + chlorine, ClCl ⇌ C[Si](C)(C)CC(O)(Cl)[Si](C)(C)C + hydrogen chloride, Cl: chlorination of a saturated carbon; -36.7; -35.3
C[Si](C)(C)CC(O)[Si](C)(C)C + chlorine, ClCl ⇌ C[Si](C)(CCl)CC(O)[Si](C)(C)C + hydrogen chloride, Cl: chlorination of a saturated carbon; -27.2; -26.0
BrCC=CCC1CC1 + hydrogen, [H][H] ⇌ CC(C)CC=CCBr: opening of the three-membered ring with hydrogen; -38.2; -30.1
BrCC=CCC1CC1 + hydrogen, [H][H] ⇌ BrCCCCC1CC1: hydrogenation of the C=C bond; -28.3; -19.0
BrCC=CCCc1ccccc1 + hydrogen chloride, Cl ⇌ ClC(CCBr)CCc1ccccc1: addition of hydrogen chloride to the C=C bond; -16.1; -5.2
BrCC=CCCc1ccccc1 + methane, C ⇌ bromomethane, CBr + CC=CCCc1ccccc1: exchange of groups with methane; 4.4; 2.5
C#CCC=CCC(C)(C)C + methane, C ⇌ ethylacetylene, C#CCC + C=CCC(C)(C)C: exchange of groups with methane; 4.7; 2.5
C#CCC=CCC(C)(C)C + hydrogen chloride, Cl ⇌ C#CCCC(Cl)CC(C)(C)C: addition of hydrogen chloride to the C=C bond; -14.4; -3.0
C#CCC=CCC(C)=O + water, O ⇌ C#CCC(O)CCC(C)=O: addition of water to the C=C bond; -14.1; -2.5
C#CCC=CCC(C)=O + methane, C ⇌ acetylene, C#C + CCC=CCC(C)=O: exchange of groups with methane; 6.4; 6.3
C#CCC=CCC(C)C + hydrogen, [H][H] ⇌ C#CCCCCC(C)C: hydrogenation of the C=C bond; -28.0; -19.2
C#CCC=CCC(C)C + water, O ⇌ C#CCC(O)CCC(C)C: addition of water to the C=C bond; -11.3; 0.2
C#CCC=CCC=[N+]=[N-] + bromine, BrBr ⇌ C#CCC(Br)C(Br)CC=[N+]=[N-]: addition of bromine to the C=C bond; -30.1; -17.7
C#CCC=CCC=[N+]=[N-] + water, O ⇌ C#CCC=CCCO + nitrogen, N#N: exchange of diazo nitrogen for water; -58.7; -57.6
C#CCC=CCN(C)C + 1,3-butadiene, C=CC=C ⇌ C#CCC1CC=CCC1CN(C)C: Diels-Alder reaction with 1,3-butadiene; -40.2; -24.5
C#CCC=CCN(C)C + hydrogen, [H][H] ⇌ C#CCCCCN(C)C: hydrogenation of the C=C bond; -28.7; -19.7
C#CCC=CCP(C)(C)=O + hydrogen chloride, Cl ⇌ C#CCC(Cl)CCP(C)(C)=O: addition of hydrogen chloride to the C=C bond; -15.3; -4.4
C#CCC=CCP(C)(C)=O + bromine, BrBr ⇌ C#CCC(Br)C(Br)CP(C)(C)=O: addition of bromine to the C=C bond; -28.1; -15.5
C#CCC=CCS(C)(=O)=O + chlorine, ClCl ⇌ C#CCC=CC(Cl)S(C)(=O)=O + hydrogen chloride, Cl: chlorination of a saturated carbon; -24.5; -23.7
C#CCC=CCS(C)(=O)=O + chlorine, ClCl ⇌ C#CCC=CCS(=O)(=O)CCl + hydrogen chloride, Cl: chlorination of a saturated carbon; -23.8; -22.9
C#CCC=CC[N+](=O)[O-] + methane, C ⇌ propyne, C#CC + CC=CC[N+](=O)[O-]: exchange of groups with methane; 0.8; -0.7
C#CCC=CC[N+](=O)[O-] + water, O ⇌ C#CCC(O)CC[N+](=O)[O-]: addition of water to the C=C bond; -14.0; -2.4
C(=CCC1CC1)CC1CC1 + methane, C ⇌ methylcyclopropane, CC1CC1 + CC=CCC1CC1: exchange of groups with methane; 2.7; 0.1
C(=CCC1CC1)CC1CC1 + hydrogen bromide, Br ⇌ BrC(CCC1CC1)CC1CC1: addition of hydrogen bromide to the C=C bond; -18.2; -7.6